## Conformers (computed, isolated molecules, atoms numbered as in the SMILES, hydrogens last, machine-learned potential, ±0.1 kcal/mol)

### C/C(=C/N)CF

conformer,shape,ΔE (kcal/mol)
1,C2-C3-N4-H11 33°; C1-C2-C5-F6 118°,0.00
2,C2-C3-N4-H11 -147°; C1-C2-C5-F6 80°,0.85

### C/C(=C/N)[S@@](C)=O

conformer,shape,ΔE (kcal/mol)
1,C2-C3-N4-H12 -22°; C1-C2-S5-C6 94°; hydrogen bond N4-H···O7 1.94 Å,0.00
2,C2-C3-N4-H12 152°; C1-C2-S5-C6 -73°,2.53
3,C2-C3-N4-H12 -16°; C1-C2-S5-C6 -63°,3.55

### C/C(=C\N)[S@@](C)=O

conformer,shape,ΔE (kcal/mol)
1,C2-C3-N4-H12 -17°; C1-C2-S5-C6 -64°,0.00
2,C2-C3-N4-H12 22°; C1-C2-S5-C6 -64°,0.31
3,C2-C3-N4-H12 -25°; C1-C2-S5-C6 70°,0.60

### C/C(=C/N)c1ccc(C(F)(F)F)cc1

conformer,shape,ΔE (kcal/mol)
1,C2-C3-N4-H19 153°; C1-C2-C5-C6 38°; C7-C8-C9-F10 97°,0.00
2,C2-C3-N4-H19 -150°; C1-C2-C5-C6 53°; C7-C8-C9-F10 -11°,0.97